Computed conformers (gas phase, atoms numbered as in the SMILES, hydrogens last, machine-learned potential, ±0.1 kcal/mol)

CC(=O)Nc1ccc(C(=O)O)[nH]1

| conformer | shape | ΔE (kcal/mol) |
| --- | --- | --- |
| 1 | C1-C2-N4-C5 178°; C2-N4-C5-C6 -179°; C7-C8-C9-O10 180°; C8-C9-O11-H19 -180°; hydrogen bond N12-H···O3 2.06 Å | 0.00 |
| 2 | C1-C2-N4-C5 179°; C2-N4-C5-C6 -180°; C7-C8-C9-O10 0°; C8-C9-O11-H19 180°; hydrogen bond N12-H···O3 2.04 Å | 0.69 |
| 3 | C1-C2-N4-C5 -178°; C2-N4-C5-C6 -1°; C7-C8-C9-O10 180°; C8-C9-O11-H19 -180° | 4.40 |
| 4 | C1-C2-N4-C5 -179°; C2-N4-C5-C6 180°; C7-C8-C9-O10 179°; C8-C9-O11-H19 0°; hydrogen bond N12-H···O3 2.06 Å | 4.65 |
| 5 | C1-C2-N4-C5 178°; C2-N4-C5-C6 1°; C7-C8-C9-O10 0°; C8-C9-O11-H19 -180° | 6.06 |

CP(C)c1ccc(-c2ccccc2)[nH]1

| conformer | shape | ΔE (kcal/mol) |
| --- | --- | --- |
| 1 | C1-P2-C4-C5 -54°; C6-C7-C8-C9 -25° | 0.00 |
| 2 | C1-P2-C4-C5 -38°; C6-C7-C8-C9 -22° | 0.10 |

NC(=O)c1cccc(CCC(F)(F)F)c1

| conformer | shape | ΔE (kcal/mol) |
| --- | --- | --- |
| 1 | H16-N1-C2-O3 9°; N1-C2-C4-C5 -21°; C7-C8-C9-C10 -93°; C8-C9-C10-C11 179°; C9-C10-C11-F12 180° | 0.00 |
| 2 | H16-N1-C2-O3 160°; N1-C2-C4-C5 -20°; C7-C8-C9-C10 91°; C8-C9-C10-C11 -178°; C9-C10-C11-F12 -60° | 0.07 |
| 3 | H16-N1-C2-O3 -159°; N1-C2-C4-C5 -160°; C7-C8-C9-C10 -88°; C8-C9-C10-C11 -180°; C9-C10-C11-F12 -180° | 0.23 |
| 4 | H16-N1-C2-O3 9°; N1-C2-C4-C5 -19°; C7-C8-C9-C10 110°; C8-C9-C10-C11 -71°; C9-C10-C11-F12 -55° | 0.85 |

CC(=O)OCC(C)(C)C(=O)O

| conformer | shape | ΔE (kcal/mol) |
| --- | --- | --- |
| 1 | C1-C2-O4-C5 178°; C2-O4-C5-C6 -105°; O4-C5-C6-C7 -175°; C5-C6-C9-O10 127°; C6-C9-O11-H23 -180° | 0.00 |
| 2 | C1-C2-O4-C5 177°; C2-O4-C5-C6 -95°; O4-C5-C6-C7 -176°; C5-C6-C9-O10 -94°; C6-C9-O11-H23 -173° | 0.17 |
| 3 | C1-C2-O4-C5 -178°; C2-O4-C5-C6 179°; O4-C5-C6-C7 58°; C5-C6-C9-O10 -27°; C6-C9-O11-H23 177° | 0.23 |
| 4 | C1-C2-O4-C5 -180°; C2-O4-C5-C6 104°; O4-C5-C6-C7 -62°; C5-C6-C9-O10 50°; C6-C9-O11-H23 -179° | 0.55 |
| 5 | C1-C2-O4-C5 -180°; C2-O4-C5-C6 179°; O4-C5-C6-C7 61°; C5-C6-C9-O10 0°; C6-C9-O11-H23 -180° | 0.62 |

O=C(O)N(Br)Br

| conformer | shape | ΔE (kcal/mol) |
| --- | --- | --- |
| 1 | O1-C2-O3-H7 -1°; O1-C2-N4-Br5 -20° | 0.00 |
| 2 | O1-C2-O3-H7 -179°; O1-C2-N4-Br5 20° | 2.63 |

CC(C)CNS(=O)(=O)c1ccccc1

| conformer | shape | ΔE (kcal/mol) |
| --- | --- | --- |
| 1 | C1-C2-C4-N5 -60°; C2-C4-N5-S6 -161°; C4-N5-S6-O7 -176°; N5-S6-C9-C10 -85° | 0.00 |
| 2 | C1-C2-C4-N5 -64°; C2-C4-N5-S6 154°; C4-N5-S6-O7 177°; N5-S6-C9-C10 -92° | 0.21 |
| 3 | C1-C2-C4-N5 -174°; C2-C4-N5-S6 -157°; C4-N5-S6-O7 -164°; N5-S6-C9-C10 -108° | 0.65 |
| 4 | C1-C2-C4-N5 61°; C2-C4-N5-S6 152°; C4-N5-S6-O7 32°; N5-S6-C9-C10 -72° | 0.92 |